**Calculated bond strengths (isolated molecules, 298.15 K, machine-learned potential, ±2 kJ/mol)**

CC(=O)NCS(=O)(=O)NCN(C)C:

bond: radicals formed | bond dissociation enthalpy (kJ/mol)
C-S: [CH2]NC(C)=O + CN(C)CN[S](=O)=O | 293
N-S: CC(=O)NC[S](=O)=O + CN(C)C[NH] | 321
C-N: [CH2]NS(=O)(=O)CNC(C)=O + C[N]C | 331
C-N: C[N]CNS(=O)(=O)CNC(C)=O + [CH3] | 334
C-N: CC(=O)NCS([NH])(=O)=O + [CH2]N(C)C | 360
C-C: [CH3] + CN(C)CNS(=O)(=O)CN[C]=O | 379
C-H: CC(=O)NCS(=O)(=O)N[CH]N(C)C + [H] | 386
C-H: [CH2]N(C)CNS(=O)(=O)CNC(C)=O + [H] | 390
C-H: CC(=O)N[CH]S(=O)(=O)NCN(C)C + [H] | 399
C-H: [CH2]C(=O)NCS(=O)(=O)NCN(C)C + [H] | 413
C-N: C[C]=O + CN(C)CNS(=O)(=O)C[NH] | 413
C-N: CC([NH])=O + [CH2]S(=O)(=O)NCN(C)C | 419
N-H: CC(=O)NCS(=O)(=O)[N]CN(C)C + [H] | 433
N-H: CC(=O)[N]CS(=O)(=O)NCN(C)C + [H] | 454

CC(=O)NCS(=O)(=O)NCS(C)(=O)=O:

C-S: [CH2]NS(=O)(=O)CNC(C)=O + C[S](=O)=O | 281
C-S: [CH2]NC(C)=O + CS(=O)(=O)CN[S](=O)=O | 298
C-S: CC(=O)NCS(=O)(=O)NC[S](=O)=O + [CH3] | 309
N-S: CC(=O)NC[S](=O)=O + CS(=O)(=O)C[NH] | 316
C-C: [CH3] + CS(=O)(=O)CNS(=O)(=O)CN[C]=O | 381
C-N: CC(=O)NCS([NH])(=O)=O + [CH2]S(C)(=O)=O | 389
C-H: CC(=O)N[CH]S(=O)(=O)NCS(C)(=O)=O + [H] | 396
C-H: CC(=O)NCS(=O)(=O)N[CH]S(C)(=O)=O + [H] | 404
C-H: [CH2]C(=O)NCS(=O)(=O)NCS(C)(=O)=O + [H] | 412
C-N: CC([NH])=O + [CH2]S(=O)(=O)NCS(C)(=O)=O | 415
C-N: C[C]=O + CS(=O)(=O)CNS(=O)(=O)C[NH] | 417
C-H: [CH2]S(=O)(=O)CNS(=O)(=O)CNC(C)=O + [H] | 438
N-H: CC(=O)NCS(=O)(=O)[N]CS(C)(=O)=O + [H] | 439
N-H: CC(=O)[N]CS(=O)(=O)NCS(C)(=O)=O + [H] | 465

CC(=O)NCS(=O)(=O)NCc1ccccc1:

C-S: [CH2]NC(C)=O + O=[S](=O)NCc1ccccc1 | 291
N-S: CC(=O)NC[S](=O)=O + [NH]Cc1ccccc1 | 321
C-N: CC(=O)NCS([NH])(=O)=O + [CH2]c1ccccc1 | 331
C-H: CC(=O)NCS(=O)(=O)N[CH]c1ccccc1 + [H] | 350
C-C: [CH3] + O=[C]NCS(=O)(=O)NCc1ccccc1 | 379
C-H: CC(=O)N[CH]S(=O)(=O)NCc1ccccc1 + [H] | 387
C-H: [CH2]C(=O)NCS(=O)(=O)NCc1ccccc1 + [H] | 412
C-N: C[C]=O + [NH]CS(=O)(=O)NCc1ccccc1 | 414
C-C: [CH2]NS(=O)(=O)CNC(C)=O + [c]1ccccc1 | 416
C-N: CC([NH])=O + [CH2]S(=O)(=O)NCc1ccccc1 | 417
N-H: CC(=O)NCS(=O)(=O)[N]Cc1ccccc1 + [H] | 432
N-H: CC(=O)[N]CS(=O)(=O)NCc1ccccc1 + [H] | 457
C-H: CC(=O)NCS(=O)(=O)NCc1c[c]ccc1 + [H] | 471
C-H: CC(=O)NCS(=O)(=O)NCc1cc[c]cc1 + [H] | 472
C-H: CC(=O)NCS(=O)(=O)NCc1[c]cccc1 + [H] | 473

CC(=O)OCNS(=O)(=O)CC#N:

C-S: CC(=O)OCN[S](=O)=O + [CH2]C#N | 269
N-S: CC(=O)OC[NH] + N#CC[S](=O)=O | 342
C-O: CC([O])=O + [CH2]NS(=O)(=O)CC#N | 376
C-H: CC(=O)OCNS(=O)(=O)[CH]C#N + [H] | 403
C-N: [CH2]OC(C)=O + N#CCS([NH])(=O)=O | 404
C-C: [CH3] + N#CCS(=O)(=O)NCO[C]=O | 408
C-H: [CH2]C(=O)OCNS(=O)(=O)CC#N + [H] | 414
C-O: C[C]=O + N#CCS(=O)(=O)NC[O] | 427
C-H: CC(=O)O[CH]NS(=O)(=O)CC#N + [H] | 428
N-H: CC(=O)OC[N]S(=O)(=O)CC#N + [H] | 459
C-C: [CH2]S(=O)(=O)NCOC(C)=O + [C]#N | 497

CC(=O)OCNS(=O)(=O)CC(=O)O:

C-S: CC(=O)OCN[S](=O)=O + [CH2]C(=O)O | 289
N-S: CC(=O)OC[NH] + O=C(O)C[S](=O)=O | 339
C-O: CC([O])=O + [CH2]NS(=O)(=O)CC(=O)O | 373
C-C: [CH2]S(=O)(=O)NCOC(C)=O + O=[C]O | 389
C-C: [CH3] + O=[C]OCNS(=O)(=O)CC(=O)O | 403
C-N: [CH2]OC(C)=O + [NH]S(=O)(=O)CC(=O)O | 404
C-H: [CH2]C(=O)OCNS(=O)(=O)CC(=O)O + [H] | 415
C-H: CC(=O)OCNS(=O)(=O)[CH]C(=O)O + [H] | 416
C-O: C[C]=O + [O]CNS(=O)(=O)CC(=O)O | 422
C-H: CC(=O)O[CH]NS(=O)(=O)CC(=O)O + [H] | 426
N-H: CC(=O)OC[N]S(=O)(=O)CC(=O)O + [H] | 460
O-H: CC(=O)OCNS(=O)(=O)CC([O])=O + [H] | 468
C-O: CC(=O)OCNS(=O)(=O)C[C]=O + [OH] | 470